Computed vibrations of CC(=O)/C=C\COC(F)(F)F, C6H7F3O2 (gas phase, harmonic)

Vibrational wavenumbers, cm⁻¹: 24, 27, 84, 86, 124, 165, 196, 268, 329, 342, 440, 442, 491, 580, 610, 627, 686, 710, 717, 858, 900, 980, 985, 1042, 1047, 1066, 1090, 1194, 1217, 1234, 1265, 1276, 1312, 1389, 1398, 1453, 1475, 1484, 1487, 1674, 1749, 3044, 3076, 3113, 3126, 3170, 3175, 3194
Zero-point energy: 337.5 kJ/mol
Entropy at 298.15 K (vibrations below 60 cm^-1 counted as 60): 443.1 J/(mol K)
Rotational constants (GHz): 3.084, 0.433, 0.408